Relaxed molecules, calculated positions (Å). Atoms in the order of the SMILES, hydrogens last

20
C8H9Cl2N
Cl 1.763 -1.066 2.496
C 0.350 -0.013 2.249
Cl -0.130 0.722 3.791
C -0.812 -0.781 1.657
C -0.510 -1.365 0.275
C -0.120 -0.305 -0.718
C -1.061 0.588 -1.227
C -0.651 1.578 -2.108
N 0.612 1.741 -2.511
C 1.509 0.883 -2.021
C 1.198 -0.142 -1.133
H 0.682 0.795 1.608
H -1.650 -0.084 1.591
H -1.094 -1.573 2.351
H -1.404 -1.883 -0.074
H 0.286 -2.104 0.356
H -2.104 0.514 -0.948
H -1.371 2.279 -2.514
H 2.530 1.020 -2.354
H 1.973 -0.802 -0.770

SMILES: ClC(Cl)CCc1ccncc1

23
C8H11NO3
C -2.375 -0.645 -2.996
C -2.136 -0.047 -1.646
O -2.876 0.675 -1.044
O -0.917 -0.452 -1.164
C -0.571 -0.015 0.101
C 0.618 -0.267 0.655
C 1.732 -1.078 0.061
N 1.626 -1.461 -1.238
O 2.704 -1.362 0.738
C 0.920 0.257 2.011
C 1.640 1.570 2.148
C 0.207 1.445 2.587
H -2.450 -1.726 -2.901
H -3.295 -0.245 -3.407
H -1.538 -0.423 -3.655
H -1.347 0.540 0.600
H 0.776 -1.335 -1.751
H 2.347 -2.066 -1.586
H 1.234 -0.504 2.711
H 2.410 1.646 2.899
H 1.827 2.120 1.237
H -0.539 1.947 1.992
H 0.000 1.430 3.646

SMILES: CC(=O)O/C=C(\C(N)=O)C1CC1